Computed isomers (gas phase, 298.15 K, ±0.4 kcal/mol):

**C8H11NO**

isomer,ΔH relative to the lowest isomer listed (kcal/mol)
CCc1cccc(OC)n1,0.0
CCc1cncc(CO)c1,4.0
CCOc1cncc(C)c1,7.5
CC/C=C/C(=O)CCC#N,13.8
C=C/C=C/C=C/NC(C)=O,17.3
N#CCCC(=O)CC1CC1,23.9
C=Cc1cc(C(C)C)on1,37.1
C#C/C=C\[C@@H](C=O)N(C)C,71.0

**C7H7BrO**

isomer,ΔH relative to the lowest isomer listed (kcal/mol)
BrCOc1ccccc1,0.0
C#CC/C=C/C(=O)CBr,46.9

**C13H12N2O**

isomer,ΔH relative to the lowest isomer listed (kcal/mol)
C=C/C=C(/C(=O)CC#N)c1ccc(N)cc1,0.0
C=C/C=C(\C(=O)CC#N)c1ccc(N)cc1,1.5